Bond dissociation enthalpies, computed (gas phase, 298.15 K, some bonds left out, ±0.5 kcal/mol):

**OCc1ccc(Br)cc1Cl**

| bond | radicals formed | bond dissociation enthalpy (kcal/mol) |
| --- | --- | --- |
| C-O | hydroxyl radical, [OH] + [CH2]c1ccc(Br)cc1Cl | 81.2 |
| C-C | [CH2]O + Clc1[c]ccc(Br)c1 | 101.8 |
| C-Br | OCc1cc[c]cc1Cl + bromine atom, [Br] | 81.7 |
| C-Cl | OCc1[c]cc(Br)cc1 + chlorine atom, [Cl] | 96.7 |
| O-H | [O]Cc1ccc(Br)cc1Cl + hydrogen atom, [H] | 104.9 |
| C-H | O[CH]c1ccc(Br)cc1Cl + hydrogen atom, [H] | 82.6 |
| C-H | OCc1[c]cc(Br)cc1Cl + hydrogen atom, [H] | 113.0 |
| C-H | OCc1c[c]c(Br)cc1Cl + hydrogen atom, [H] | 114.4 |
| C-H | OCc1ccc(Br)[c]c1Cl + hydrogen atom, [H] | 115.7 |

**CC(=O)n1ccnc1**

| bond | radicals formed | bond dissociation enthalpy (kcal/mol) |
| --- | --- | --- |
| C-C | methyl radical, [CH3] + O=[C]n1ccnc1 | 91.0 |
| C-N | acetyl radical, C[C]=O + C1=CN=C[N]1 | 83.4 |
| C-H | [CH2]C(=O)n1ccnc1 + hydrogen atom, [H] | 98.2 |
| C-H | CC(=O)n1[c]cnc1 + hydrogen atom, [H] | 120.2 |
| C-H | CC(=O)n1c[c]nc1 + hydrogen atom, [H] | 118.1 |
| C-H | CC(=O)n1[c]ncc1 + hydrogen atom, [H] | 115.8 |

**C#CNC(C)C(=O)O**

| bond | radicals formed | bond dissociation enthalpy (kcal/mol) |
| --- | --- | --- |
| C-N | [C]#C + CC([NH])C(=O)O | 118.1 |
| C-N | C#C[NH] + C[CH]C(=O)O | 62.1 |
| C-C | C#CN[CH]C(=O)O + methyl radical, [CH3] | 72.2 |
| C-C | C#CN[CH]C + O=[C]O | 85.6 |
| C-O | C#CNC(C)[C]=O + hydroxyl radical, [OH] | 109.7 |
| C-H | [C]#CNC(C)C(=O)O + hydrogen atom, [H] | 115.4 |
| N-H | C#C[N]C(C)C(=O)O + hydrogen atom, [H] | 86.0 |
| C-H | C#CN[C](C)C(=O)O + hydrogen atom, [H] | 78.9 |
| C-H | C#CNC([CH2])C(=O)O + hydrogen atom, [H] | 103.3 |

**O=CCC(=O)CC1CC1**

| bond | radicals formed | bond dissociation enthalpy (kcal/mol) |
| --- | --- | --- |
| C-C | formyl radical, [CH]=O + [CH2]C(=O)CC1CC1 | 76.7 |
| C-C | [CH2]C=O + O=[C]CC1CC1 | 75.3 |
| C-C | O=[C]CC=O + [CH2]C1CC1 | 81.8 |
| C-C | [CH2]C(=O)CC=O + [CH]1CC1 | 92.7 |
| C-H | O=[C]CC(=O)CC1CC1 + hydrogen atom, [H] | 89.2 |
| C-H | O=C[CH]C(=O)CC1CC1 + hydrogen atom, [H] | 90.2 |
| C-H | O=CCC(=O)[CH]C1CC1 + hydrogen atom, [H] | 87.3 |
| C-H | O=CCC(=O)C[C]1CC1 + hydrogen atom, [H] | 106.3 |
| C-H | O=CCC(=O)CC1[CH]C1 + hydrogen atom, [H] | 109.1 |

**C=Cc1ncccn1**

| bond | radicals formed | bond dissociation enthalpy (kcal/mol) |
| --- | --- | --- |
| C-C | vinyl radical, [CH]=C + [c]1ncccn1 | 114.8 |
| C-H | [CH]=Cc1ncccn1 + hydrogen atom, [H] | 112.4 |
| C-H | C=[C]c1ncccn1 + hydrogen atom, [H] | 112.5 |
| C-H | C=Cc1n[c]ccn1 + hydrogen atom, [H] | 106.0 |
| C-H | C=Cc1nc[c]cn1 + hydrogen atom, [H] | 114.7 |

**CC(=O)c1coc(F)n1**

| bond | radicals formed | bond dissociation enthalpy (kcal/mol) |
| --- | --- | --- |
| C-C | methyl radical, [CH3] + O=[C]c1coc(F)n1 | 88.4 |
| C-C | acetyl radical, C[C]=O + Fc1n[c]co1 | 105.3 |
| C-F | CC(=O)c1co[c]n1 + fluorine atom, [F] | 131.2 |
| C-H | [CH2]C(=O)c1coc(F)n1 + hydrogen atom, [H] | 95.6 |
| C-H | CC(=O)c1[c]oc(F)n1 + hydrogen atom, [H] | 123.4 |